# Computed isomers (gas phase, 298.15 K)

## C4H11O5P (±0.5 kcal/mol)

| isomer | enthalpy above the lowest of these (kcal/mol) |
| --- | --- |
| COCCO[P@](=O)(O)OC | 29.0 |
| COC[C@H](O)CP(=O)(O)O | 27.4 |
| CO[P@](=O)(O)OCCCO | 16.0 |
| C[C@H](CCO)OP(=O)(O)O | 0.0 |

## C8H14N2O (±0.5 kcal/mol)

| isomer | enthalpy above the lowest of these (kcal/mol) |
| --- | --- |
| CC(=O)NC/N=C/C1CCC1 | 0.0 |
| CC(=O)NCC#CCN(C)C | 22.7 |
| C#CCN(C)C(=O)CN(C)C | 32.6 |

## C12H18BrClO3S (±0.3 kcal/mol)

| isomer | enthalpy above the lowest of these (kcal/mol) |
| --- | --- |
| O=C[C@H]1C[C@H]2CC[C@@H](CO)[C@H](Cl)[C@@]2(OCS)[C@@H]1Br | 0.9 |
| O=C[C@H]1C[C@H]2CC[C@@H](CO)[C@@H](Cl)[C@@]2(OCS)[C@@H]1Br | 1.0 |
| O=C[C@H]1C[C@@H]2CC[C@H](CO)[C@H](Cl)[C@]2(OCS)[C@@H]1Br | 0.0 |
| O=C[C@H]1C[C@H]2CC[C@@H](CO)[C@@H](Cl)[C@]2(OCS)[C@@H]1Br | 0.1 |

## C12H14 (±0.2 kcal/mol)

| isomer | enthalpy above the lowest of these (kcal/mol) |
| --- | --- |
| C=C/C(C)=C\c1ccc(C)cc1 | 0.4 |
| C=C/C(C)=C/c1ccc(C)cc1 | 0.0 |